Molecules relaxed and distorted: computed positions (Å); atoms in the order of the SMILES, hydrogens last

CS[C@@H]1C[C@H]1C1CCC1

0.90 eV higher:
Positions:
C1 2.21 -0.23 -2.42
S2 1.15 1.16 -2.82
C3 -0.23 0.69 -1.68
C4 -1.00 1.81 -1.02
C5 -0.11 0.78 -0.26
C6 -0.70 -0.16 0.67
C7 0.10 -1.35 1.15
C8 -0.67 -1.23 2.50
C9 -1.00 0.22 2.12
H10 2.40 -0.34 -1.34
H11 1.80 -1.21 -2.76
H12 3.09 -0.16 -3.09
H13 -0.86 -0.14 -2.15
H14 -0.64 2.72 -1.16
H15 -2.07 1.75 -0.97
H16 0.83 1.18 0.07
H17 -1.63 -0.57 0.22
H18 1.14 -1.02 1.27
H19 0.02 -2.36 0.65
H20 -1.51 -1.88 2.54
H21 -0.02 -1.45 3.40
H22 -2.02 0.57 2.42
H23 -0.28 0.86 2.44

Relaxed:
Positions:
C1 2.20 -0.25 -2.44
S2 1.11 1.13 -2.78
C3 -0.25 0.68 -1.73
C4 -0.98 1.79 -1.03
C5 -0.12 0.84 -0.24
C6 -0.75 -0.17 0.66
C7 0.10 -1.35 1.17
C8 -0.63 -1.24 2.53
C9 -1.01 0.21 2.14
H10 2.43 -0.30 -1.38
H11 1.76 -1.19 -2.77
H12 3.12 -0.08 -3.00
H13 -0.85 -0.15 -2.08
H14 -0.62 2.80 -1.18
H15 -2.05 1.69 -0.94
H16 0.82 1.24 0.10
H17 -1.68 -0.54 0.21
H18 1.15 -1.05 1.26
H19 0.04 -2.29 0.63
H20 -1.50 -1.88 2.56
H21 -0.04 -1.39 3.43
H22 -1.99 0.58 2.42
H23 -0.25 0.92 2.49

O=C1[C@@H](CO)CC[C@H]1c1ccncc1

2.11 eV higher:
Positions:
O1 -2.20 -0.51 -0.31
C2 -1.23 -0.51 0.42
C3 -0.57 -1.77 0.95
C4 -0.49 -2.82 -0.02
O5 -1.76 -3.26 -0.30
C6 0.76 -1.21 1.55
C7 0.51 0.24 1.91
C8 -0.50 0.80 0.81
C9 -0.02 1.40 -0.35
C10 -0.72 2.05 -1.34
C11 -0.18 2.62 -2.38
N12 1.07 2.60 -2.68
C13 1.88 2.07 -1.75
C14 1.41 1.50 -0.59
H15 -1.16 -2.02 1.91
H16 -0.02 -2.51 -0.95
H17 0.07 -3.69 0.41
H18 -2.23 -2.58 -0.60
H19 1.46 -1.22 0.63
H20 1.25 -1.70 2.31
H21 1.32 0.92 2.03
H22 -0.10 0.20 2.92
H23 -1.22 1.47 1.35
H24 -1.79 1.96 -1.18
H25 -0.84 3.07 -3.24
H26 3.03 2.08 -1.97
H27 2.18 0.99 0.05

Relaxed:
Positions:
O1 -2.23 -0.53 -0.28
C2 -1.26 -0.50 0.44
C3 -0.56 -1.72 1.02
C4 -0.50 -2.86 0.01
O5 -1.78 -3.37 -0.29
C6 0.79 -1.17 1.50
C7 0.46 0.26 1.94
C8 -0.52 0.78 0.88
C9 0.09 1.42 -0.34
C10 -0.74 2.01 -1.29
C11 -0.17 2.59 -2.42
N12 1.14 2.62 -2.67
C13 1.93 2.05 -1.76
C14 1.46 1.44 -0.59
H15 -1.15 -2.05 1.88
H16 0.01 -2.51 -0.89
H17 0.08 -3.68 0.42
H18 -2.32 -2.62 -0.56
H19 1.49 -1.16 0.66
H20 1.22 -1.76 2.30
H21 1.34 0.90 2.05
H22 -0.05 0.24 2.90
H23 -1.26 1.47 1.29
H24 -1.81 2.02 -1.16
H25 -0.81 3.06 -3.17
H26 2.99 2.07 -1.96
H27 2.17 1.01 0.09